Enthalpies of homolysis, calculated (gas phase, 298.15 K, ±0.5 kcal/mol)

CS(=O)(=O)c1c[nH]c(F)n1:

{"bond": "C-F", "radicals_formed": "CS(=O)(=O)c1c[nH][c]n1 + fluorine atom ([F])", "enthalpy_of_homolysis_kcal_per_mol": 129.3}
{"bond": "C-H", "radicals_formed": "CS(=O)(=O)c1[c][nH]c(F)n1 + hydrogen atom ([H])", "enthalpy_of_homolysis_kcal_per_mol": 123.4}
{"bond": "C-H", "radicals_formed": "[CH2]S(=O)(=O)c1c[nH]c(F)n1 + hydrogen atom ([H])", "enthalpy_of_homolysis_kcal_per_mol": 104.7}
{"bond": "N-H", "radicals_formed": "CS(=O)(=O)C1=C[N]C(F)=N1 + hydrogen atom ([H])", "enthalpy_of_homolysis_kcal_per_mol": 93.7}
{"bond": "C-S", "radicals_formed": "C[S](=O)=O + Fc1n[c]c[nH]1", "enthalpy_of_homolysis_kcal_per_mol": 87.2}
{"bond": "C-S", "radicals_formed": "methyl radical ([CH3]) + O=[S](=O)c1c[nH]c(F)n1", "enthalpy_of_homolysis_kcal_per_mol": 73.9}

CS(=O)(=O)c1c[nH]c(N)n1:

{"bond": "C-H", "radicals_formed": "CS(=O)(=O)c1[c][nH]c(N)n1 + hydrogen atom ([H])", "enthalpy_of_homolysis_kcal_per_mol": 122.8}
{"bond": "C-N", "radicals_formed": "CS(=O)(=O)c1c[nH][c]n1 + amino radical ([NH2])", "enthalpy_of_homolysis_kcal_per_mol": 111.7}
{"bond": "C-H", "radicals_formed": "[CH2]S(=O)(=O)c1c[nH]c(N)n1 + hydrogen atom ([H])", "enthalpy_of_homolysis_kcal_per_mol": 104.6}
{"bond": "C-S", "radicals_formed": "C[S](=O)=O + Nc1n[c]c[nH]1", "enthalpy_of_homolysis_kcal_per_mol": 88.4}
{"bond": "N-H", "radicals_formed": "CS(=O)(=O)c1c[nH]c([NH])n1 + hydrogen atom ([H])", "enthalpy_of_homolysis_kcal_per_mol": 86.9}
{"bond": "N-H", "radicals_formed": "CS(=O)(=O)C1=C[N]C(N)=N1 + hydrogen atom ([H])", "enthalpy_of_homolysis_kcal_per_mol": 83.7}
{"bond": "C-S", "radicals_formed": "methyl radical ([CH3]) + Nc1nc([S](=O)=O)c[nH]1", "enthalpy_of_homolysis_kcal_per_mol": 73.3}

CS(=O)(=O)c1c[nH]c(O)n1:

{"bond": "C-H", "radicals_formed": "CS(=O)(=O)c1[c][nH]c(O)n1 + hydrogen atom ([H])", "enthalpy_of_homolysis_kcal_per_mol": 123.2}
{"bond": "C-O", "radicals_formed": "CS(=O)(=O)c1c[nH][c]n1 + hydroxyl radical ([OH])", "enthalpy_of_homolysis_kcal_per_mol": 120.3}
{"bond": "C-H", "radicals_formed": "[CH2]S(=O)(=O)c1c[nH]c(O)n1 + hydrogen atom ([H])", "enthalpy_of_homolysis_kcal_per_mol": 104.6}
{"bond": "N-H", "radicals_formed": "CS(=O)(=O)C1=C[N]C(O)=N1 + hydrogen atom ([H])", "enthalpy_of_homolysis_kcal_per_mol": 91.1}
{"bond": "C-S", "radicals_formed": "C[S](=O)=O + Oc1n[c]c[nH]1", "enthalpy_of_homolysis_kcal_per_mol": 88.0}
{"bond": "O-H", "radicals_formed": "CS(=O)(=O)c1c[nH]c([O])n1 + hydrogen atom ([H])", "enthalpy_of_homolysis_kcal_per_mol": 81.4}
{"bond": "C-S", "radicals_formed": "methyl radical ([CH3]) + O=[S](=O)c1c[nH]c(O)n1", "enthalpy_of_homolysis_kcal_per_mol": 73.3}

CS(=O)(=O)c1c[nH]c(S)n1:

{"bond": "C-H", "radicals_formed": "CS(=O)(=O)c1[c][nH]c(S)n1 + hydrogen atom ([H])", "enthalpy_of_homolysis_kcal_per_mol": 122.8}
{"bond": "C-H", "radicals_formed": "[CH2]S(=O)(=O)c1c[nH]c(S)n1 + hydrogen atom ([H])", "enthalpy_of_homolysis_kcal_per_mol": 104.7}
{"bond": "C-S", "radicals_formed": "CS(=O)(=O)c1c[nH][c]n1 + sulfanyl radical ([SH])", "enthalpy_of_homolysis_kcal_per_mol": 92.2}
{"bond": "N-H", "radicals_formed": "CS(=O)(=O)C1=C[N]C(S)=N1 + hydrogen atom ([H])", "enthalpy_of_homolysis_kcal_per_mol": 90.3}
{"bond": "C-S", "radicals_formed": "C[S](=O)=O + Sc1n[c]c[nH]1", "enthalpy_of_homolysis_kcal_per_mol": 87.4}
{"bond": "S-H", "radicals_formed": "CS(=O)(=O)c1c[nH]c([S])n1 + hydrogen atom ([H])", "enthalpy_of_homolysis_kcal_per_mol": 78.1}
{"bond": "C-S", "radicals_formed": "methyl radical ([CH3]) + O=[S](=O)c1c[nH]c(S)n1", "enthalpy_of_homolysis_kcal_per_mol": 73.6}